Enthalpies of isomers of C12H21N4P (calculated, gas phase, 298.15 K, ±0.012 eV)

| isomer | enthalpy above the lowest of these (eV) |
| --- | --- |
| C[C@H]1[C@@H](Cc2ccnnn2)NCC[C@H]1P(C)C | 0.000 |
| C[C@@H]1[C@@H](Cc2ccnnn2)NCC[C@H]1P(C)C | 0.031 |
| C[C@H]1[C@H](Cc2ccnnn2)NCC[C@H]1P(C)C | 0.050 |
| C[C@H]1[C@@H](Cc2ccnnn2)NCC[C@@H]1P(C)C | 0.088 |